## Reaction thermochemistry (computed, gas phase, 298.15 K, ±0.03 eV)

| reaction | ΔH (eV) | Gibbs energy of reaction (eV) | log10 K |
| --- | --- | --- | --- |
| CCc1ccc(O)cc1 + ClCl (chlorine) → CCc1ccc(O)cc1Cl + Cl (hydrogen chloride) | -1.298 | -1.261 | 21.3 |
| CC(=O)C1CCOC1 + NO (hydroxylamine) → CC(=NO)C1CCOC1 + O (water) | -0.492 | -0.410 | 6.9 |
| COCC(N)CCC#N + ClCl (chlorine) → COCC(N)(Cl)CCC#N + Cl (hydrogen chloride) | -1.452 | -1.410 | 23.8 |
| CC(=O)CC1CCC1=O + CN (methylamine) → CN=C1CCC1CC(C)=O + O (water) | -0.030 | -0.008 | 0.1 |
| C#Cc1cncc(O)c1 + C (methane) → C#C (acetylene) + Cc1cncc(O)c1 | 0.305 | 0.277 | -4.7 |
| O=C1C(S)CCC1Cl → O=C1C=CCC1S + Cl (hydrogen chloride) | 0.338 | -0.142 | 2.4 |
| CC(C)c1nc(F)cs1 + ClCl (chlorine) → CC(C)(Cl)c1nc(F)cs1 + Cl (hydrogen chloride) | -1.350 | -1.299 | 22.0 |
| CSC=CCS(C)(=O)=O + BrBr (bromine) → CSC(Br)C(Br)CS(C)(=O)=O | -0.998 | -0.475 | 8.0 |